Geometry (computed, gas phase, Å, at the energy minimum)

C[C@H]1C[C@@H](N)[C@H]2NCS[C@@H](C(=O)Oc3ccccc3)[C@@]2(S)C1, C16H22N2O2S2:

44
C[C@H]1C[C@@H](N)[C@H]2NCS[C@@H](C(=O)Oc3ccccc3)[C@@]2(S)C1
N -0.52 -4.58 1.23
O 1.76 1.64 -1.33
C -3.21 -0.61 2.52
C -1.84 -2.61 1.87
H 0.25 -2.87 2.10
H -2.07 -3.12 2.80
S 1.22 -0.39 1.45
C -0.08 -0.86 0.23
C -0.11 -2.40 0.05
H -1.97 -2.63 -0.78
C 2.83 5.65 -1.21
H -1.12 -0.87 2.86
C -0.69 -2.34 -2.32
H -2.17 -0.50 0.03
H 3.13 6.69 -1.19
H 2.26 -0.80 0.70
H 0.90 -2.73 -0.24
H 0.84 3.52 -2.96
H -1.36 0.71 0.99
H -0.98 -4.82 0.36
C 3.35 4.76 -0.28
H 0.33 -2.62 -2.57
C 2.07 3.00 -1.28
C 0.48 1.30 -1.01
O -0.38 2.08 -0.73
C 2.96 3.42 -0.31
N -1.01 -2.85 -1.01
C -1.41 -0.36 0.80
H 1.53 5.91 -2.90
H -1.37 -2.76 -3.06
H 1.28 -0.62 -1.41
C 1.54 3.88 -2.22
H 4.05 5.10 0.47
C -1.84 -1.10 2.07
C 0.32 -0.20 -1.11
H -2.64 -2.89 1.17
S -0.86 -0.53 -2.45
H 3.34 2.71 0.40
C 1.93 5.21 -2.18
H -3.20 0.47 2.70
H 0.42 -4.94 1.17
H -3.96 -0.82 1.76
H -3.52 -1.10 3.44
C -0.50 -3.12 1.36

Rotational constants (GHz): 0.494, 0.138, 0.128

CC(=O)ON1CC[C@H](F)C1, C6H10FNO2:

20
CC(=O)ON1CC[C@H](F)C1
O 0.38 0.89 -0.16
H 1.19 -1.83 1.74
H 1.66 1.70 -2.59
H -1.39 -0.53 -1.29
H 1.15 3.32 -2.10
O -1.02 1.99 -1.56
C -0.27 -0.18 1.76
C 0.16 -1.63 1.49
H -2.21 -1.08 0.17
C -1.24 -0.79 -0.25
C -0.18 -1.86 0.02
C 0.09 1.75 -1.17
H 0.52 0.46 2.13
H -1.09 -0.20 2.48
C 1.36 2.32 -1.74
H 2.16 2.32 -1.01
H 0.70 -1.68 -0.59
H -0.53 -2.88 -0.14
F -0.61 -2.47 2.29
N -0.81 0.39 0.51

Rotational constants (GHz): 3.466, 0.720, 0.697

COC(=O)[C@H](O[C@H]1NC[C@H](C#N)C[C@@H]1SC)c1cnccc1Br, C15H18BrN3O3S:

41
COC(=O)[C@H](O[C@H]1NC[C@H](C#N)C[C@@H]1SC)c1cnccc1Br
C -1.06 -4.68 2.58
C -0.74 1.90 0.47
C 0.22 2.52 -4.45
H -0.01 -2.27 3.06
C -0.49 1.49 -2.02
N -1.47 -5.41 3.38
H 2.35 0.87 0.13
O 0.11 -0.13 -0.40
H 3.79 0.67 1.16
H 1.35 0.42 -2.26
H 3.32 -0.62 0.04
H -0.08 -4.31 0.79
C -1.74 -2.95 0.96
H 0.52 2.91 -5.42
C 0.45 -2.76 2.20
H 1.44 4.10 1.26
C -0.33 -1.03 0.60
H 1.46 -2.18 0.37
H -1.60 3.68 -4.36
O 0.32 2.69 0.36
N -1.28 -1.95 0.00
H 0.68 2.94 2.39
C -0.83 0.90 -0.68
S 2.00 -0.56 2.05
C -0.57 -3.73 1.58
H -2.43 -3.63 0.46
N 1.03 1.63 -3.89
H -0.30 4.21 1.63
C 2.94 0.16 0.70
C 0.68 1.14 -2.70
C -1.31 2.43 -2.64
H -2.29 -2.44 1.75
H 1.32 -3.31 2.57
C -0.97 2.96 -3.87
O -1.50 1.90 1.41
Br -2.90 3.00 -1.80
C 0.90 -1.71 1.19
H -0.84 -2.40 -0.79
H -1.84 0.49 -0.69
H -0.85 -0.50 1.41
C 0.55 3.54 1.49

Rotational constants (GHz): 0.314, 0.115, 0.107

NC[C@H]1[C@H](C(F)F)CN(CCCc2ccncc2)[C@H]1O, C14H21F2N3O:

41
NC[C@H]1[C@H](C(F)F)CN(CCCc2ccncc2)[C@H]1O
C 0.50 -2.52 2.11
C -1.80 1.13 -2.35
H 0.50 2.66 1.76
C -2.17 0.82 -1.03
H 1.80 -1.10 -2.37
N -1.54 -1.20 -2.91
C -1.15 2.68 0.38
C -1.92 -1.49 -1.66
H 1.44 0.59 2.82
C 0.91 0.47 0.11
F 1.03 -3.61 1.48
C 1.27 -1.29 1.73
C -2.42 1.91 -0.03
N 0.04 0.66 1.23
H 0.50 -2.73 3.18
H -3.12 2.62 -0.47
H -1.43 3.67 0.72
C -1.50 0.10 -3.23
H -2.50 -0.84 0.30
H -1.00 1.98 2.40
C 1.26 -1.02 0.21
C -0.36 2.03 1.51
H -1.96 -2.54 -1.40
F -0.80 -2.44 1.71
H -0.10 -0.24 3.11
C 2.56 -1.39 -0.49
H 2.29 -1.44 2.09
H -1.74 2.16 -2.67
H 2.66 -2.48 -0.50
H 2.57 1.13 -0.60
H 0.40 0.70 -0.82
C -2.24 -0.53 -0.70
H 0.44 -1.57 -0.25
C 0.66 -0.02 2.35
H 3.42 -1.06 -2.32
N 2.59 -0.77 -1.82
H -2.89 1.49 0.85
O 2.07 1.29 0.22
H -1.20 0.33 -4.24
H 3.40 -0.98 0.08
H -0.50 2.82 -0.49

Rotational constants (GHz): 0.424, 0.295, 0.269